## Bond lengths and angles of CC(C)(C)NC(=S)NCN (computed, gas phase, atoms numbered as in the SMILES, hydrogens last)

| bond | length (Å) |
| --- | --- |
| C1-C2 | 1.525 |
| C2-C3 | 1.526 |
| C2-C4 | 1.525 |
| C2-N5 | 1.472 |
| N5-C6 | 1.342 |
| C6=S7 | 1.670 |
| C6-N8 | 1.380 |
| N8-C9 | 1.444 |
| C9-N10 | 1.461 |

| angle | value (degrees) |
| --- | --- |
| C1-C2-C3 | 111.2 |
| C1-C2-C4 | 109.2 |
| C1-C2-N5 | 111.0 |
| C3-C2-C4 | 109.4 |
| C3-C2-N5 | 111.0 |
| C4-C2-N5 | 105.0 |
| C2-N5-C6 | 128.7 |
| N5-C6-S7 | 127.7 |
| N5-C6-N8 | 113.6 |
| S7-C6-N8 | 118.7 |
| C6-N8-C9 | 123.1 |
| N8-C9-N10 | 110.2 |